**Computed enthalpies of homolysis of c1nc2c([nH]1)COCC2 (gas phase, 298.15 K, from a machine-learned potential, ±0.5 kcal/mol)**

bond	radicals formed	enthalpy of homolysis (kcal/mol)
C-H	[CH]1OCCc2nc[nH]c21 + [H]	83.6
N-H	C1=NC2=C(COCC2)[N]1 + [H]	89.9
C-H	[CH]1COCc2[nH]cnc21 + [H]	90.4
C-H	[CH]1Cc2nc[nH]c2CO1 + [H]	97.2
C-H	[c]1nc2c([nH]1)COCC2 + [H]	116.6